Computed bonds broken and formed (isolated molecules, 298.15 K, bond dissociation enthalpies in kJ/mol, machine-learned potential, ±2 kJ/mol)

COC(=O)C(N)C(C)(C)C + hydrogen fluoride (F) → fluoromethane (CF) + COC(=O)C(N)C(C)C
Broken: C-C in COC(=O)C(N)C(C)(C)C 363, F-H in hydrogen fluoride (F) 570
Formed: C-F in fluoromethane (CF) 461, C-H in COC(=O)C(N)C(C)C 407
ΔH = 933 - 868 = 65 kJ/mol